Reaction thermochemistry (calculated, isolated molecules, 298.15 K, ±3 kJ/mol):

| reaction | reaction enthalpy (kJ/mol) | Gibbs energy of reaction (kJ/mol) |
| --- | --- | --- |
| C1NC2ONCC2CS1 + ClCl (chlorine) ⇌ ClC1NC2ONCC2CS1 + Cl (hydrogen chloride) | -120.9 | -118.7 |